Vibrations of O=C(Nc1nnon1)N(Cc1cnon1)c1cnc(S)nn1, C8H6N10O3S, calculated (gas phase, harmonic)

Harmonic vibrations (cm^-1): 28, 32, 34, 52, 56, 77, 80, 95, 122, 172, 204, 235, 237, 290, 323, 336, 347, 365, 373, 381, 410, 460, 528, 541, 592, 642, 643, 657, 665, 740, 745, 755, 771, 778, 789, 801, 824, 861, 882, 914, 916, 931, 940, 949, 970, 1011, 1024, 1053, 1060, 1066, 1098, 1126, 1154, 1193, 1231, 1256, 1287, 1308, 1335, 1388, 1408, 1448, 1456, 1460, 1464, 1488, 1548, 1603, 1606, 1608, 1646, 1772, 2715, 3104, 3159, 3196, 3283, 3362
Zero-point energy: 4.802 eV
Entropy at 298.15 K (vibrations below 60 cm^-1 counted as 60): 587.2 J/(mol K)
Rotational constants (GHz): 0.260, 0.198, 0.119